Geometry, calculated (gas phase, Å, at the energy minimum):

ClCc1cccc(Cc2ccncc2)c1, C13H12ClN:

Rotational constants (GHz): 1.024, 0.263, 0.233

27
C13H12ClN
Cl -3.65 2.72 0.25
C -2.06 3.47 -0.11
C -0.93 2.56 0.25
C -0.29 2.69 1.47
C 0.76 1.83 1.80
C 1.16 0.85 0.91
C 0.53 0.71 -0.33
C 0.96 -0.37 -1.28
C 0.68 -1.75 -0.75
C 1.69 -2.70 -0.60
C 1.38 -3.96 -0.10
N 0.15 -4.33 0.25
C -0.82 -3.42 0.11
C -0.61 -2.14 -0.38
C -0.52 1.57 -0.64
H -2.07 3.70 -1.18
H -2.03 4.40 0.45
H -0.61 3.45 2.17
H 1.26 1.93 2.76
H 1.97 0.18 1.17
H 2.03 -0.28 -1.49
H 0.44 -0.24 -2.23
H 2.71 -2.46 -0.87
H 2.15 -4.70 0.02
H -1.81 -3.73 0.39
H -1.44 -1.44 -0.46
H -1.02 1.47 -1.60

COC(=O)c1n[nH]cc1N(C)[C@@H]1CC[C@H]([Si](C)(C)C)CC1, C15H27N3O2Si:

Rotational constants (GHz): 0.542, 0.144, 0.127

48
C15H27N3O2Si
C 1.99 -4.95 2.54
O 0.70 -4.38 2.78
C 0.30 -3.52 1.84
O 0.97 -3.24 0.87
C -1.04 -2.98 2.11
N -1.74 -3.41 3.16
N -2.92 -2.82 3.06
C -3.02 -1.99 1.99
C -1.81 -2.06 1.32
N -1.46 -1.43 0.14
C -2.59 -0.84 -0.55
C -0.26 -0.57 0.20
C -0.54 0.83 0.73
C 0.75 1.64 0.85
C 1.52 1.70 -0.48
Si 0.85 2.94 -1.75
C 1.21 4.65 -1.07
C 1.79 2.70 -3.35
C -0.98 2.85 -2.12
C 1.75 0.27 -1.01
C 0.46 -0.52 -1.14
H 2.16 -5.63 3.37
H 2.75 -4.18 2.51
H 1.99 -5.49 1.60
H -3.62 -3.02 3.75
H -3.92 -1.45 1.77
H -3.33 -1.62 -0.75
H -2.27 -0.42 -1.50
H -3.09 -0.04 0.02
H 0.42 -1.06 0.90
H -1.03 0.76 1.71
H -1.24 1.35 0.06
H 0.53 2.64 1.22
H 1.39 1.16 1.60
H 2.51 2.13 -0.27
H 0.71 4.81 -0.11
H 0.85 5.42 -1.76
H 2.28 4.80 -0.92
H 1.56 3.51 -4.05
H 2.87 2.70 -3.19
H 1.52 1.76 -3.83
H -1.22 3.58 -2.89
H -1.29 1.87 -2.48
H -1.59 3.10 -1.24
H 2.27 0.30 -1.97
H 2.41 -0.26 -0.31
H 0.67 -1.55 -1.45
H -0.19 -0.07 -1.90

CC(C)(C)c1nccc(CCO)n1, C10H16N2O:

Rotational constants (GHz): 1.146, 0.625, 0.450

29
C10H16N2O
C -1.90 -0.58 2.20
C -0.86 -1.09 1.19
C 0.50 -1.21 1.87
C -1.29 -2.45 0.65
C -0.81 -0.11 0.03
N -1.96 0.07 -0.64
C -1.92 0.91 -1.67
C -0.76 1.57 -2.05
C 0.38 1.34 -1.30
C 1.69 2.00 -1.59
C 2.89 1.08 -1.39
O 3.12 0.79 -0.03
N 0.34 0.49 -0.26
H -1.97 -1.28 3.03
H -1.61 0.39 2.60
H -2.87 -0.49 1.73
H 1.26 -1.58 1.19
H 0.83 -0.26 2.27
H 0.41 -1.92 2.70
H -2.27 -2.39 0.18
H -1.35 -3.17 1.48
H -0.58 -2.83 -0.07
H -2.84 1.05 -2.22
H -0.75 2.24 -2.90
H 1.81 2.86 -0.93
H 1.68 2.38 -2.62
H 3.79 1.57 -1.76
H 2.75 0.16 -1.97
H 2.28 0.46 0.31

C#Cc1cc(SC)oc1C, C8H8OS:

Rotational constants (GHz): 2.525, 0.649, 0.553

18
C8H8OS
C -1.52 2.85 2.14
C -0.98 1.93 1.59
C -0.35 0.83 0.95
C -0.49 -0.57 1.24
C 0.31 -1.23 0.37
S 0.69 -2.91 0.21
C -0.06 -3.25 -1.40
O 0.94 -0.33 -0.46
C 0.53 0.91 -0.10
C 1.06 2.06 -0.87
H -2.00 3.67 2.63
H -1.11 -1.01 2.00
H 0.39 -2.64 -2.17
H 0.13 -4.30 -1.61
H -1.14 -3.09 -1.36
H 0.77 2.00 -1.91
H 0.67 2.98 -0.45
H 2.15 2.08 -0.82

COP(=O)(OC)Oc1ncccc1[N+](=O)[O-], C7H9N2O6P:

Rotational constants (GHz): 0.741, 0.460, 0.324

25
C7H9N2O6P
C -0.21 1.04 -3.10
O -0.18 -0.28 -2.53
P -0.89 -0.59 -1.18
O -0.61 -1.91 -0.64
O -2.37 -0.18 -1.44
C -3.36 -0.43 -0.42
O -0.43 0.60 -0.18
C 0.73 0.47 0.52
N 1.75 1.15 0.05
C 2.92 1.06 0.69
C 3.12 0.27 1.81
C 2.04 -0.46 2.29
C 0.82 -0.34 1.65
N -0.32 -1.07 2.20
O -1.42 -0.56 2.11
O -0.07 -2.13 2.76
H 0.32 1.73 -2.45
H -1.24 1.36 -3.24
H 0.28 0.96 -4.06
H -3.22 0.26 0.40
H -3.27 -1.45 -0.07
H -4.32 -0.27 -0.90
H 3.73 1.65 0.28
H 4.09 0.21 2.29
H 2.12 -1.11 3.15

COC(=O)c1nc(S(C)(=O)=O)c[nH]1, C6H8N2O4S:

Rotational constants (GHz): 1.771, 0.357, 0.318

21
C6H8N2O4S
C -1.45 -3.85 0.02
O -1.02 -2.49 0.18
C -0.94 -1.80 -0.95
O -1.20 -2.23 -2.05
C -0.50 -0.41 -0.75
N -0.16 0.21 0.36
C 0.17 1.47 -0.04
S 0.67 2.72 1.07
C 2.07 1.99 1.86
O -0.34 2.91 2.05
O 1.11 3.82 0.26
C 0.04 1.61 -1.40
N -0.39 0.40 -1.84
H -0.74 -4.39 -0.59
H -1.50 -4.25 1.02
H -2.43 -3.87 -0.46
H 2.84 1.82 1.13
H 1.74 1.07 2.33
H 2.40 2.71 2.61
H 0.22 2.45 -2.05
H -0.61 0.11 -2.78